Vibrations, calculated (gas phase, harmonic)

CS(=O)(=O)CNc1cncc(S(C)(=O)=O)c1, C8H12N2O4S2:

Frequencies (harmonic, cm-1): 14, 28, 38, 47, 109, 120, 176, 196, 208, 218, 234, 256, 291, 310, 312, 330, 356, 422, 438, 458, 471, 500, 534, 542, 549, 606, 654, 685, 694, 714, 773, 786, 893, 903, 922, 955, 959, 970, 976, 981, 1005, 1032, 1126, 1127, 1170, 1183, 1198, 1230, 1265, 1304, 1325, 1349, 1354, 1356, 1379, 1382, 1443, 1457, 1458, 1459, 1462, 1466, 1489, 1551, 1618, 1637, 3058, 3059, 3080, 3153, 3153, 3164, 3166, 3175, 3176, 3203, 3204, 3567
Zero-point energy: 553.9 kJ/mol
Entropy at 298.15 K (vibrations below 60 cm^-1 counted as 60): 536.9 J/(mol K)
Rotational constants (GHz): 0.834, 0.234, 0.208

CS(=O)(=O)CNc1nnon1, C3H6N4O3S:

Frequencies (harmonic, cm-1): 37, 57, 70, 174, 193, 205, 288, 299, 343, 368, 460, 492, 524, 557, 635, 692, 727, 759, 784, 800, 920, 946, 971, 997, 1051, 1096, 1153, 1179, 1238, 1314, 1328, 1359, 1383, 1443, 1453, 1456, 1462, 1567, 1661, 3065, 3082, 3155, 3170, 3184, 3606
Zero-point energy: 309.3 kJ/mol
Entropy at 298.15 K (vibrations below 60 cm^-1 counted as 60): 426.7 J/(mol K)
Rotational constants (GHz): 2.505, 0.550, 0.524

CS(=O)(=O)COC(=O)[C@@H]1CCC[C@@H](F)C1, C9H15FO4S:

Frequencies (harmonic, cm-1): 20, 36, 46, 80, 107, 148, 158, 201, 220, 241, 258, 270, 301, 328, 343, 378, 400, 440, 477, 488, 504, 546, 662, 688, 725, 746, 770, 807, 837, 871, 904, 918, 924, 966, 983, 996, 1005, 1031, 1057, 1074, 1090, 1119, 1149, 1169, 1174, 1203, 1244, 1263, 1283, 1301, 1322, 1336, 1351, 1356, 1365, 1378, 1384, 1393, 1397, 1408, 1425, 1457, 1460, 1470, 1474, 1482, 1498, 1506, 1796, 3036, 3040, 3046, 3047, 3061, 3066, 3077, 3085, 3091, 3095, 3101, 3119, 3166, 3173, 3197
Zero-point energy: 643.6 kJ/mol
Entropy at 298.15 K (vibrations below 60 cm^-1 counted as 60): 514.8 J/(mol K)
Rotational constants (GHz): 1.232, 0.268, 0.250